Computed reaction enthalpies from bond strengths (gas phase, 298.15 K, bond dissociation enthalpies in kJ/mol, machine-learned potential, ±2 kJ/mol):

CC(C)(C)c1csc(C=O)n1 + ClCl -> CC(C)(C)Cl + O=Cc1nc(Cl)cs1
Broken: C-C in CC(C)(C)c1csc(C=O)n1 437, Cl-Cl in ClCl 242
Formed: C-Cl in CC(C)(C)Cl 357, C-Cl in O=Cc1nc(Cl)cs1 405
ΔH = 679 - 762 = -83 kJ/mol

CC(C)(C)c1csc(N)n1 + O -> CO + CC(C)c1csc(N)n1
Broken: C-C in CC(C)(C)c1csc(N)n1 317, O-H in O 496
Formed: C-O in CO 384, C-H in CC(C)c1csc(N)n1 357
ΔH = 813 - 741 = 72 kJ/mol